## Bonds broken and formed (computed, isolated molecules, 298.15 K, bond dissociation enthalpies in kcal/mol, machine-learned potential, ±0.5 kcal/mol)

CC(C)(CC(N)=O)C1CC1 + Cl (hydrogen chloride) -> CC(C)(Cl)C1CC1 + CC(N)=O (acetamide); broken C-C in CC(C)(CC(N)=O)C1CC1 81.2, Cl-H in Cl (hydrogen chloride) 103.0; formed C-Cl in CC(C)(Cl)C1CC1 83.8, C-H in CC(N)=O (acetamide) 98.5; ΔH 184.2 - 182.3 = 1.9 kcal/mol